Bonds broken and formed (calculated, gas phase, 298.15 K, bond dissociation enthalpies in kJ/mol, from a machine-learned potential, ±2 kJ/mol)

NCCOC(=O)c1cccc(F)c1 + O → O=C(OCO)c1cccc(F)c1 + CN; broken C-C in NCCOC(=O)c1cccc(F)c1 346.3, O-H in O 496.4; formed C-O in O=C(OCO)c1cccc(F)c1 420.4, C-H in CN 387.8; ΔH 842.7 - 808.2 = 34.5 kJ/mol

c1ccc(COCC2CC2)cc1 + S → SC1CC1 + COCc1ccccc1; broken C-C in c1ccc(COCC2CC2)cc1 403.0, S-H in S 380.5; formed C-S in SC1CC1 349.3, C-H in COCc1ccccc1 403.9; ΔH 783.5 - 753.2 = 30.3 kJ/mol